Effects of one substituent, calculated (isolated molecules, 298.15 K, machine-learned potential, ±2 kJ/mol)

Bond dissociation enthalpy

substituent,molecule,product,bond dissociation enthalpy (kJ/mol)
tert-butyl,CCCC(C)C(C)(C)C,C[CH]CC(C)C(C)(C)C + [H],409
hydroxy,CCCC(C)O,C[CH]CC(C)O + [H],409
amino,CCCC(C)N,C[CH]CC(C)N + [H],410
benzyl,CCCC(C)Cc1ccccc1,C[CH]CC(C)Cc1ccccc1 + [H],411
isopropyl,CCCC(C)C(C)C,C[CH]CC(C)C(C)C + [H],411
methyl,CCCC(C)C,C[CH]CC(C)C + [H],411
ethyl,CCCC(C)CC,C[CH]CC(C)CC + [H],411
aminomethyl,CCCC(C)CN,C[CH]CC(C)CN + [H],411
mercapto,CCCC(C)S,C[CH]CC(C)S + [H],411
acetamido,CCCC(C)NC(C)=O,C[CH]CC(C)NC(C)=O + [H],411
methylthio,CCCC(C)SC,C[CH]CC(C)SC + [H],411
hydroxymethyl,CCCC(C)CO,C[CH]CC(C)CO + [H],412
cyclopropyl,CCCC(C)C1CC1,C[CH]CC(C)C1CC1 + [H],412
dimethoxyphosphoryl,CCCC(C)P(=O)(OC)OC,C[CH]CC(C)P(=O)(OC)OC + [H],412
trifluoromethyl,CCCC(C)C(F)(F)F,C[CH]CC(C)C(F)(F)F + [H],412
formyl,CCCC(C)C=O,C[CH]CC(C)C=O + [H],412
vinyl,C=CC(C)CCC,C=CC(C)C[CH]C + [H],412
methylsulfonyl,CCCC(C)S(C)(=O)=O,C[CH]CC(C)S(C)(=O)=O + [H],413
phenyl,CCCC(C)c1ccccc1,C[CH]CC(C)c1ccccc1 + [H],413
nitroamino,CCCC(C)N[N+](=O)[O-],C[CH]CC(C)N[N+](=O)[O-] + [H],413
methoxy,CCCC(C)OC,C[CH]CC(C)OC + [H],413
dimethylamino,CCCC(C)N(C)C,C[CH]CC(C)N(C)C + [H],413
peroxycarboxy,CCCC(C)C(=O)OO,C[CH]CC(C)C(=O)OO + [H],414
ethynyl,C#CC(C)CCC,C#CC(C)C[CH]C + [H],414
acetyl,CCCC(C)C(C)=O,C[CH]CC(C)C(C)=O + [H],414
methoxycarbonyl,CCCC(C)C(=O)OC,C[CH]CC(C)C(=O)OC + [H],414
fluoro,CCCC(C)F,C[CH]CC(C)F + [H],414
chloro,CCCC(C)Cl,C[CH]CC(C)Cl + [H],414
hydroperoxy,CCCC(C)OO,C[CH]CC(C)OO + [H],414
carbamoyl,CCCC(C)C(N)=O,C[CH]CC(C)C(N)=O + [H],414
acetoxy,CCCC(C)OC(C)=O,C[CH]CC(C)OC(C)=O + [H],414
cyano,CCCC(C)C#N,C[CH]CC(C)C#N + [H],414
methylperoxy,CCCC(C)OOC,C[CH]CC(C)OOC + [H],414
bromo,CCCC(C)Br,C[CH]CC(C)Br + [H],414
nitro,CCCC(C)[N+](=O)[O-],C[CH]CC(C)[N+](=O)[O-] + [H],414
carboxy,CCCC(C)C(=O)O,C[CH]CC(C)C(=O)O + [H],414
nitrooxy,CCCC(C)O[N+](=O)[O-],C[CH]CC(C)O[N+](=O)[O-] + [H],414

substituent,molecule,product,bond dissociation enthalpy (kJ/mol)
bromo,O=C1CC(Br)CCN1F,O=C1[CH]C(Br)CCN1F + [H],391
tert-butyl,CC(C)(C)C1CCN(F)C(=O)C1,CC(C)(C)C1[CH]C(=O)N(F)CC1 + [H],393
methylthio,CSC1CCN(F)C(=O)C1,CSC1[CH]C(=O)N(F)CC1 + [H],393
mercapto,O=C1CC(S)CCN1F,O=C1[CH]C(S)CCN1F + [H],394
acetyl,CC(=O)C1CCN(F)C(=O)C1,CC(=O)C1[CH]C(=O)N(F)CC1 + [H],394
H,O=C1CCCCN1F,O=C1[CH]CCCN1F + [H],395
phenyl,O=C1CC(c2ccccc2)CCN1F,O=C1[CH]C(c2ccccc2)CCN1F + [H],396
formyl,O=CC1CCN(F)C(=O)C1,O=CC1[CH]C(=O)N(F)CC1 + [H],396
isopropyl,CC(C)C1CCN(F)C(=O)C1,CC(C)C1[CH]C(=O)N(F)CC1 + [H],396
dimethylamino,CN(C)C1CCN(F)C(=O)C1,CN(C)C1[CH]C(=O)N(F)CC1 + [H],396
ethyl,CCC1CCN(F)C(=O)C1,CCC1[CH]C(=O)N(F)CC1 + [H],397
methoxycarbonyl,COC(=O)C1CCN(F)C(=O)C1,COC(=O)C1[CH]C(=O)N(F)CC1 + [H],397
methylsulfonyl,CS(=O)(=O)C1CCN(F)C(=O)C1,CS(=O)(=O)C1[CH]C(=O)N(F)CC1 + [H],397
hydroxymethyl,O=C1CC(CO)CCN1F,O=C1[CH]C(CO)CCN1F + [H],398
benzyl,O=C1CC(Cc2ccccc2)CCN1F,O=C1[CH]C(Cc2ccccc2)CCN1F + [H],398
cyclopropyl,O=C1CC(C2CC2)CCN1F,O=C1[CH]C(C2CC2)CCN1F + [H],398
aminomethyl,NCC1CCN(F)C(=O)C1,NCC1[CH]C(=O)N(F)CC1 + [H],398
carbamoyl,NC(=O)C1CCN(F)C(=O)C1,NC(=O)C1[CH]C(=O)N(F)CC1 + [H],398
methyl,CC1CCN(F)C(=O)C1,CC1[CH]C(=O)N(F)CC1 + [H],398
carboxy,O=C(O)C1CCN(F)C(=O)C1,O=C(O)C1[CH]C(=O)N(F)CC1 + [H],398
vinyl,C=CC1CCN(F)C(=O)C1,C=CC1[CH]C(=O)N(F)CC1 + [H],400
acetamido,CC(=O)NC1CCN(F)C(=O)C1,CC(=O)NC1[CH]C(=O)N(F)CC1 + [H],402
trifluoromethyl,O=C1CC(C(F)(F)F)CCN1F,O=C1[CH]C(C(F)(F)F)CCN1F + [H],402
ethynyl,C#CC1CCN(F)C(=O)C1,C#CC1[CH]C(=O)N(F)CC1 + [H],403
amino,NC1CCN(F)C(=O)C1,NC1[CH]C(=O)N(F)CC1 + [H],403
chloro,O=C1CC(Cl)CCN1F,O=C1[CH]C(Cl)CCN1F + [H],404
cyano,N#CC1CCN(F)C(=O)C1,N#CC1[CH]C(=O)N(F)CC1 + [H],405
hydroxy,O=C1CC(O)CCN1F,O=C1[CH]C(O)CCN1F + [H],405
methoxy,COC1CCN(F)C(=O)C1,COC1[CH]C(=O)N(F)CC1 + [H],405
acetoxy,CC(=O)OC1CCN(F)C(=O)C1,CC(=O)OC1[CH]C(=O)N(F)CC1 + [H],405
nitro,O=C1CC([N+](=O)[O-])CCN1F,O=C1[CH]C([N+](=O)[O-])CCN1F + [H],406
fluoro,O=C1CC(F)CCN1F,O=C1[CH]C(F)CCN1F + [H],407

Imine formation with methylamine with CN

substituent,molecule,product,reaction enthalpy (kJ/mol)
nitro,CSc1cccc(C(=O)C[N+](=O)[O-])c1,CN=C(C[N+](=O)[O-])c1cccc(SC)c1 + O,-9
carboxy,CSc1cccc(C(=O)CC(=O)O)c1,CN=C(CC(=O)O)c1cccc(SC)c1 + O,-7
bromo,CSc1cccc(C(=O)CBr)c1,CN=C(CBr)c1cccc(SC)c1 + O,-6
chloro,CSc1cccc(C(=O)CCl)c1,CN=C(CCl)c1cccc(SC)c1 + O,-5
benzyl,CSc1cccc(C(=O)CCc2ccccc2)c1,CN=C(CCc1ccccc1)c1cccc(SC)c1 + O,-5
trifluoromethyl,CSc1cccc(C(=O)CC(F)(F)F)c1,CN=C(CC(F)(F)F)c1cccc(SC)c1 + O,-3
methoxycarbonyl,COC(=O)CC(=O)c1cccc(SC)c1,CN=C(CC(=O)OC)c1cccc(SC)c1 + O,-3
mercapto,CSc1cccc(C(=O)CS)c1,CN=C(CS)c1cccc(SC)c1 + O,-2
ethynyl,C#CCC(=O)c1cccc(SC)c1,C#CCC(=NC)c1cccc(SC)c1 + O,-2
phenyl,CSc1cccc(C(=O)Cc2ccccc2)c1,CN=C(Cc1ccccc1)c1cccc(SC)c1 + O,-2
methylsulfonyl,CSc1cccc(C(=O)CS(C)(=O)=O)c1,CN=C(CS(C)(=O)=O)c1cccc(SC)c1 + O,-2
carbamoyl,CSc1cccc(C(=O)CC(N)=O)c1,CN=C(CC(N)=O)c1cccc(SC)c1 + O,-1
cyano,CSc1cccc(C(=O)CC#N)c1,CN=C(CC#N)c1cccc(SC)c1 + O,-1
hydroxy,CSc1cccc(C(=O)CO)c1,CN=C(CO)c1cccc(SC)c1 + O,0
fluoro,CSc1cccc(C(=O)CF)c1,CN=C(CF)c1cccc(SC)c1 + O,0
dimethylamino,CSc1cccc(C(=O)CN(C)C)c1,CN=C(CN(C)C)c1cccc(SC)c1 + O,1
H,CSc1cccc(C(C)=O)c1,CN=C(C)c1cccc(SC)c1 + O,1
acetoxy,CSc1cccc(C(=O)COC(C)=O)c1,CN=C(COC(C)=O)c1cccc(SC)c1 + O,1
vinyl,C=CCC(=O)c1cccc(SC)c1,C=CCC(=NC)c1cccc(SC)c1 + O,1
acetamido,CSc1cccc(C(=O)CNC(C)=O)c1,CN=C(CNC(C)=O)c1cccc(SC)c1 + O,2
tert-butyl,CSc1cccc(C(=O)CC(C)(C)C)c1,CN=C(CC(C)(C)C)c1cccc(SC)c1 + O,2
hydroxymethyl,CSc1cccc(C(=O)CCO)c1,CN=C(CCO)c1cccc(SC)c1 + O,2
cyclopropyl,CSc1cccc(C(=O)CC2CC2)c1,CN=C(CC1CC1)c1cccc(SC)c1 + O,3
methoxy,COCC(=O)c1cccc(SC)c1,CN=C(COC)c1cccc(SC)c1 + O,3
ethyl,CCCC(=O)c1cccc(SC)c1,CCCC(=NC)c1cccc(SC)c1 + O,3
methylthio,CSCC(=O)c1cccc(SC)c1,CN=C(CSC)c1cccc(SC)c1 + O,3
isopropyl,CSc1cccc(C(=O)CC(C)C)c1,CN=C(CC(C)C)c1cccc(SC)c1 + O,4
amino,CSc1cccc(C(=O)CN)c1,CN=C(CN)c1cccc(SC)c1 + O,4
methyl,CCC(=O)c1cccc(SC)c1,CCC(=NC)c1cccc(SC)c1 + O,5
aminomethyl,CSc1cccc(C(=O)CCN)c1,CN=C(CCN)c1cccc(SC)c1 + O,6